## Calculated bond lengths and angles (isolated molecules, atoms numbered as in the SMILES, hydrogens last)

### O=C(CC1(S[C@H]2NCO[C@@H]2OC(F)(F)F)CCC1)n1cccn1

| bond | length (Å) |
| --- | --- |
| O1=C2 | 1.209 |
| C2-C3 | 1.505 |
| C3-C4 | 1.522 |
| C4-S5 | 1.828 |
| S5-C6 | 1.797 |
| C6-N7 | 1.464 |
| N7-C8 | 1.438 |
| C8-O9 | 1.443 |
| O9-C10 | 1.382 |
| C10-O11 | 1.439 |
| O11-C12 | 1.343 |
| C12-F13 | 1.324 |
| C12-F14 | 1.338 |
| C12-F15 | 1.331 |
| C4-C16 | 1.548 |
| C16-C17 | 1.543 |
| C17-C18 | 1.543 |
| C2-N19 | 1.402 |
| N19:C20 | 1.370 |
| C20:C21 | 1.363 |
| C21:C22 | 1.420 |
| C22:N23 | 1.317 |
| C18-C4 | 1.551 |
| N23:N19 | 1.363 |
| C10-C6 | 1.550 |
| C3-H24 | 1.094 |
| C3-H25 | 1.086 |
| C6-H26 | 1.088 |
| N7-H27 | 1.015 |
| C8-H28 | 1.084 |
| C8-H29 | 1.091 |
| C10-H30 | 1.088 |
| C16-H31 | 1.086 |
| C16-H32 | 1.090 |
| C17-H33 | 1.088 |
| C17-H34 | 1.086 |
| C18-H35 | 1.088 |
| C18-H36 | 1.090 |
| C20-H37 | 1.074 |
| C21-H38 | 1.074 |
| C22-H39 | 1.077 |

| angle | value (degrees) |
| --- | --- |
| O1-C2-C3 | 123.5 |
| O1-C2-N19 | 119.4 |
| C3-C2-N19 | 117.1 |
| C2-C3-C4 | 112.0 |
| C3-C4-S5 | 110.9 |
| C3-C4-C16 | 119.7 |
| C3-C4-C18 | 115.3 |
| S5-C4-C16 | 113.2 |
| S5-C4-C18 | 107.2 |
| C16-C4-C18 | 88.0 |
| C4-S5-C6 | 104.1 |
| S5-C6-N7 | 113.8 |
| S5-C6-C10 | 111.2 |
| N7-C6-C10 | 104.4 |

### C=C[C@H](C=O)[C@@H]1CO1

| bond | length (Å) |
| --- | --- |
| C1=C2 | 1.331 |
| C2-C3 | 1.500 |
| C3-C4 | 1.519 |
| C4=O5 | 1.206 |
| C3-C6 | 1.516 |
| C6-C7 | 1.459 |
| C7-O8 | 1.436 |
| O8-C6 | 1.431 |
| C1-H9 | 1.080 |
| C1-H10 | 1.082 |
| C2-H11 | 1.085 |
| C3-H12 | 1.092 |
| C4-H13 | 1.102 |
| C6-H14 | 1.085 |
| C7-H15 | 1.082 |
| C7-H16 | 1.082 |

| angle | value (degrees) |
| --- | --- |
| C1-C2-C3 | 124.0 |
| C2-C3-C4 | 110.6 |
| C2-C3-C6 | 110.4 |
| C4-C3-C6 | 109.2 |
| C3-C4-O5 | 123.0 |
| C3-C6-C7 | 122.8 |
| C3-C6-O8 | 115.8 |
| C7-C6-O8 | 59.6 |
| C6-C7-O8 | 59.2 |
| C7-O8-C6 | 61.2 |

### N#C[C@H]1CC[C@]23NN[C@H](CC(=O)c4ccncn4)[C@H]2C[C@@H]3C1

| bond | length (Å) |
| --- | --- |
| N1#C2 | 1.157 |
| C2-C3 | 1.468 |
| C3-C4 | 1.535 |
| C4-C5 | 1.522 |
| C5-C6 | 1.516 |
| C6-N7 | 1.473 |
| N7-N8 | 1.433 |
| N8-C9 | 1.480 |
| C9-C10 | 1.540 |
| C10-C11 | 1.509 |
| C11=O12 | 1.215 |
| C11-C13 | 1.508 |
| C13:C14 | 1.389 |
| C14:C15 | 1.386 |
| C15:N16 | 1.336 |
| N16:C17 | 1.331 |
| C17:N18 | 1.333 |
| C9-C19 | 1.526 |
| C19-C20 | 1.553 |
| C20-C21 | 1.549 |
| C21-C22 | 1.529 |
| C22-C3 | 1.532 |
| C19-C6 | 1.553 |
| C21-C6 | 1.546 |
| N18:C13 | 1.335 |
| C3-H23 | 1.091 |
| C4-H24 | 1.090 |
| C4-H25 | 1.093 |
| C5-H26 | 1.092 |
| C5-H27 | 1.092 |
| N7-H28 | 1.012 |
| N8-H29 | 1.013 |
| C9-H30 | 1.093 |
| C10-H31 | 1.089 |
| C10-H32 | 1.089 |
| C14-H33 | 1.079 |
| C15-H34 | 1.082 |
| C17-H35 | 1.081 |
| C19-H36 | 1.088 |
| C20-H37 | 1.088 |
| C20-H38 | 1.089 |
| C21-H39 | 1.091 |
| C22-H40 | 1.090 |
| C22-H41 | 1.093 |

| angle | value (degrees) |
| --- | --- |
| N1-C2-C3 | 178.9 |
| C2-C3-C4 | 111.0 |
| C2-C3-C22 | 110.8 |
| C4-C3-C22 | 109.6 |
| C3-C4-C5 | 110.7 |
| C4-C5-C6 | 113.1 |
| C5-C6-N7 | 110.0 |
| C5-C6-C19 | 123.1 |
| C5-C6-C21 | 118.5 |
| N7-C6-C19 | 102.3 |
| N7-C6-C21 | 111.8 |
| C19-C6-C21 | 88.9 |
| C6-N7-N8 | 108.2 |
| N7-N8-C9 | 109.0 |

### N#C[C@H]1CC[C@]23NN[C@@H](CC(=O)c4ccncn4)[C@H]2C[C@@H]3C1

| bond | length (Å) |
| --- | --- |
| N1#C2 | 1.157 |
| C2-C3 | 1.468 |
| C3-C4 | 1.533 |
| C4-C5 | 1.522 |
| C5-C6 | 1.518 |
| C6-N7 | 1.483 |
| N7-N8 | 1.435 |
| N8-C9 | 1.468 |
| C9-C10 | 1.525 |
| C10-C11 | 1.508 |
| C11=O12 | 1.212 |
| C11-C13 | 1.508 |
| C13:C14 | 1.388 |
| C14:C15 | 1.386 |
| C15:N16 | 1.336 |
| N16:C17 | 1.331 |
| C17:N18 | 1.333 |
| C9-C19 | 1.519 |
| C19-C20 | 1.551 |
| C20-C21 | 1.548 |
| C21-C22 | 1.528 |
| C22-C3 | 1.530 |
| C19-C6 | 1.557 |
| C21-C6 | 1.553 |
| N18:C13 | 1.336 |
| C3-H23 | 1.091 |
| C4-H24 | 1.090 |
| C4-H25 | 1.092 |
| C5-H26 | 1.095 |
| C5-H27 | 1.093 |
| N7-H28 | 1.013 |
| N8-H29 | 1.014 |
| C9-H30 | 1.095 |
| C10-H31 | 1.088 |
| C10-H32 | 1.089 |
| C14-H33 | 1.079 |
| C15-H34 | 1.082 |
| C17-H35 | 1.082 |
| C19-H36 | 1.089 |
| C20-H37 | 1.089 |
| C20-H38 | 1.089 |
| C21-H39 | 1.089 |
| C22-H40 | 1.090 |
| C22-H41 | 1.093 |

| angle | value (degrees) |
| --- | --- |
| N1-C2-C3 | 179.2 |
| C2-C3-C4 | 111.0 |
| C2-C3-C22 | 111.3 |
| C4-C3-C22 | 108.9 |
| C3-C4-C5 | 111.3 |
| C4-C5-C6 | 114.4 |
| C5-C6-N7 | 108.6 |
| C5-C6-C19 | 122.9 |
| C5-C6-C21 | 118.4 |
| N7-C6-C19 | 104.0 |
| N7-C6-C21 | 112.2 |
| C19-C6-C21 | 89.1 |
| C6-N7-N8 | 110.0 |
| N7-N8-C9 | 106.7 |

### O=C(O)CC(=O)c1cccc(F)c1

| bond | length (Å) |
| --- | --- |
| O1=C2 | 1.202 |
| C2-O3 | 1.345 |
| C2-C4 | 1.507 |
| C4-C5 | 1.523 |
| C5=O6 | 1.211 |
| C5-C7 | 1.492 |
| C7:C8 | 1.395 |
| C8:C9 | 1.392 |
| C9:C10 | 1.388 |
| C10:C11 | 1.387 |
| C11-F12 | 1.341 |
| C11:C13 | 1.377 |
| C13:C7 | 1.397 |
| O3-H14 | 0.966 |
| C4-H15 | 1.087 |
| C4-H16 | 1.088 |
| C8-H17 | 1.080 |
| C9-H18 | 1.080 |
| C10-H19 | 1.080 |
| C13-H20 | 1.080 |

| angle | value (degrees) |
| --- | --- |
| O1-C2-O3 | 123.2 |
| O1-C2-C4 | 125.6 |
| O3-C2-C4 | 111.2 |
| C2-C4-C5 | 113.0 |
| C4-C5-O6 | 120.3 |
| C4-C5-C7 | 118.4 |
| O6-C5-C7 | 121.3 |
| C5-C7-C8 | 122.4 |
| C5-C7-C13 | 117.5 |
| C8-C7-C13 | 120.2 |
| C7-C8-C9 | 119.9 |
| C8-C9-C10 | 120.5 |
| C9-C10-C11 | 118.5 |
| C10-C11-F12 | 118.5 |